**Calculated enthalpies of isomers (gas phase, 298.15 K, ±2 kJ/mol)**

C17H27N5:

| isomer | ΔH relative to the lowest isomer listed (kJ/mol) |
| --- | --- |
| CN([C@H]1CCCc2cncnc21)[C@H]1NCC[C@H]2CCCN[C@H]21 | 0.0 |
| CN([C@H]1CCCc2cncnc21)[C@H]1NCC[C@H]2CCCN[C@@H]21 | 12.9 |
| CN([C@H]1CCCc2cncnc21)[C@@H]1NCC[C@H]2CCCN[C@H]21 | 13.9 |
| CN([C@H]1CCCc2cncnc21)[C@H]1NCC[C@@H]2CCCN[C@@H]21 | 31.7 |

C10H13NO3:

| isomer | ΔH relative to the lowest isomer listed (kJ/mol) |
| --- | --- |
| C=CC[C@H]1C(=O)NC(=O)[C@@H]1CC(C)=O | 0.0 |
| CCCOC(=O)OCc1ccncc1 | 47.2 |
| COc1cccc(NCOC(C)=O)c1 | 62.9 |
| CC(=O)NCOCOc1ccccc1 | 66.2 |
| CN[C@H](C(=O)O)c1ccc(OC)cc1 | 75.0 |
| COc1c(O)cc(N)c(C(C)=O)c1C | 78.7 |
| CCONc1ccc(C)cc1C(=O)O | 145.0 |
| C=C[C@H](CN)OC(=O)Cc1ccco1 | 168.2 |
| C=C[C@H](NC(C)=O)OC(=O)CC#CC | 203.3 |
| C=C[C@H](CC#N)OC/C=C\OC(C)=O | 214.4 |
| Cc1ccc([C@H](CO)C[N+](=O)[O-])cc1 | 303.5 |
| COc1ccc(C[C@H](CO)N=O)cc1 | 327.2 |

C10H11Cl2F:

| isomer | ΔH relative to the lowest isomer listed (kJ/mol) |
| --- | --- |
| Fc1ccc(CC[C@H](Cl)CCl)cc1 | 0.0 |
| Fc1ccc([C@H](Cl)CCCCl)cc1 | 0.5 |
| FCCC[C@H](Cl)c1ccc(Cl)cc1 | 8.3 |